## Calculated torsional energies (isolated molecules, the rest relaxed at each angle, atoms numbered as in the SMILES, hydrogens last, ±0.4 kJ/mol)

### N#CCC(N)=S

| C2-C3-C4-N5 angle (degrees) | relative energy (kJ/mol) |
| --- | --- |
| 0 | 0 |
| 30 | 2 |
| 60 | 8 |
| 90 | 13 |
| 120 | 17 |
| 150 | 17 |
| 180 | 17 |
| 210 | 17 |
| 240 | 17 |
| 270 | 13 |
| 300 | 8 |
| 330 | 2 |

### N#CCN=C=S

| C2-C3-N4-C5 angle (degrees) | relative energy (kJ/mol) |
| --- | --- |
| 0 | 0 |
| 30 | 0 |
| 60 | 1 |
| 90 | 2 |
| 120 | 2 |
| 150 | 2 |
| 180 | 2 |
| 210 | 2 |
| 240 | 2 |
| 270 | 2 |
| 300 | 1 |
| 330 | 0 |

### CS(=O)(=O)CCl

| C1-S2-C5-Cl6 angle (degrees) | relative energy (kJ/mol) |
| --- | --- |
| 0 | 14 |
| 30 | 7 |
| 60 | 0 |
| 90 | 8 |
| 120 | 19 |
| 150 | 16 |
| 180 | 11 |
| 210 | 16 |
| 240 | 19 |
| 270 | 8 |
| 300 | 0 |
| 330 | 7 |

### CSC(=O)CCl

| S2-C3-C5-Cl6 angle (degrees) | relative energy (kJ/mol) |
| --- | --- |
| 0 | 0 |
| 30 | 2 |
| 60 | 5 |
| 90 | 5 |
| 120 | 6 |
| 150 | 6 |
| 180 | 6 |
| 210 | 6 |
| 240 | 6 |
| 270 | 5 |
| 300 | 5 |
| 330 | 2 |

### C[Si](C)(C)c1cnc[nH]1

| C1-Si2-C5-C6 angle (degrees) | relative energy (kJ/mol) |
| --- | --- |
| 0 | 0 |
| 30 | 1 |
| 60 | 2 |
| 90 | 1 |
| 120 | 0 |
| 150 | 1 |
| 180 | 2 |
| 210 | 1 |
| 240 | 0 |
| 270 | 1 |
| 300 | 2 |
| 330 | 1 |

### CC[P@@H][N+](=O)[O-]

| C1-C2-P3-N4 angle (degrees) | relative energy (kJ/mol) |
| --- | --- |
| 0 | 18 |
| 30 | 21 |
| 60 | 12 |
| 90 | 3 |
| 120 | 9 |
| 150 | 10 |
| 180 | 5 |
| 210 | 5 |
| 240 | 10 |
| 270 | 7 |
| 300 | 0 |
| 330 | 5 |